Bond lengths and angles (computed, isolated molecules, atoms numbered as in the SMILES, hydrogens last):

**CC(C)C#CCB(O)O**

bond,length (Å)
C1-C2,1.528
C2-C3,1.529
C2-C4,1.468
C4#C5,1.209
C5-C6,1.460
C6-B7,1.586
B7-O8,1.360
B7-O9,1.359
C1-H10,1.090
C1-H11,1.088
C1-H12,1.090
C2-H13,1.093
C3-H14,1.090
C3-H15,1.088
C3-H16,1.090
C6-H17,1.092
C6-H18,1.092
O8-H19,0.959
O9-H20,0.963

angle,value (degrees)
C1-C2-C3,111.0
C1-C2-C4,110.8
C3-C2-C4,110.7
C2-C4-C5,178.7
C4-C5-C6,174.8
C5-C6-B7,112.1
C6-B7-O8,118.2
C6-B7-O9,122.3
O8-B7-O9,119.5

**CC(C)C#CCF**

bond,length (Å)
C1-C2,1.529
C2-C3,1.528
C2-C4,1.465
C4#C5,1.207
C5-C6,1.457
C6-F7,1.387
C1-H8,1.089
C1-H9,1.088
C1-H10,1.089
C2-H11,1.092
C3-H12,1.088
C3-H13,1.089
C3-H14,1.089
C6-H15,1.089
C6-H16,1.089

angle,value (degrees)
C1-C2-C3,111.1
C1-C2-C4,110.1
C3-C2-C4,110.7
C2-C4-C5,178.0
C4-C5-C6,179.2
C5-C6-F7,110.9

**CC(C)C#CCc1ccc(N)cc1**

bond,length (Å)
C1-C2,1.528
C2-C3,1.529
C2-C4,1.466
C4#C5,1.207
C5-C6,1.461
C6-C7,1.516
C7:C8,1.395
C8:C9,1.386
C9:C10,1.397
C10-N11,1.400
C10:C12,1.393
C12:C13,1.391
C13:C7,1.390
C1-H14,1.090
C1-H15,1.088
C1-H16,1.090
C2-H17,1.093
C3-H18,1.090
C3-H19,1.088
C3-H20,1.090
C6-H21,1.092
C6-H22,1.093
C8-H23,1.083
C9-H24,1.083
N11-H25,1.007
N11-H26,1.007
C12-H27,1.083
C13-H28,1.082

angle,value (degrees)
C1-C2-C3,111.0
C1-C2-C4,110.8
C3-C2-C4,110.5
C2-C4-C5,178.7
C4-C5-C6,179.4
C5-C6-C7,114.7
C6-C7-C8,119.1
C6-C7-C13,122.9
C8-C7-C13,118.0
C7-C8-C9,121.4
C8-C9-C10,120.4
C9-C10-N11,120.5
C9-C10-C12,118.5
N11-C10-C12,120.9

**CC(C)C#CCc1ccco1**

bond,length (Å)
C1-C2,1.529
C2-C3,1.528
C2-C4,1.466
C4#C5,1.207
C5-C6,1.461
C6-C7,1.491
C7:C8,1.354
C8:C9,1.435
C9:C10,1.353
C10:O11,1.363
O11:C7,1.362
C1-H12,1.088
C1-H13,1.090
C1-H14,1.090
C2-H15,1.093
C3-H16,1.090
C3-H17,1.088
C3-H18,1.090
C6-H19,1.092
C6-H20,1.092
C8-H21,1.075
C9-H22,1.075
C10-H23,1.074

angle,value (degrees)
C1-C2-C3,111.1
C1-C2-C4,110.4
C3-C2-C4,110.8
C2-C4-C5,178.6
C4-C5-C6,178.8
C5-C6-C7,111.9
C6-C7-C8,133.8
C6-C7-O11,115.7
C8-C7-O11,110.5
C7-C8-C9,106.1
C8-C9-C10,106.1
C9-C10-O11,110.5
C10-O11-C7,106.7